# Geometry and vibrations (calculated, gas phase, Å, at the energy minimum)

## N[C@H](C(=O)O)c1ccccc1, C8H9NO2

20
C8H9NO2
H -2.382 -0.632 3.000
H 0.795 -0.989 -1.865
O -0.347 1.017 -2.702
C -0.744 0.468 2.151
C -0.920 -1.299 0.016
C 1.010 -0.177 -1.169
H -2.538 -2.205 1.097
H 2.585 -0.796 -0.036
H -0.675 1.161 2.978
H 2.709 0.750 -0.565
H -0.501 1.897 -3.068
C 0.128 0.587 1.077
O 1.316 2.151 -1.715
C -1.793 -1.421 1.093
H -0.990 -1.985 -0.818
C 0.047 -0.300 0.002
C 0.712 1.124 -1.883
N 2.421 -0.185 -0.824
C -1.706 -0.538 2.162
H 0.873 1.372 1.067

Vibrational wavenumbers, cm⁻¹: 26, 59, 93, 189, 225, 254, 305, 353, 409, 458, 492, 584, 617, 625, 669, 709, 736, 775, 832, 859, 891, 910, 940, 990, 1008, 1019, 1049, 1097, 1144, 1161, 1174, 1199, 1204, 1252, 1283, 1337, 1348, 1379, 1438, 1490, 1530, 1635, 1645, 1650, 1817, 3068, 3175, 3177, 3188, 3198, 3208, 3508, 3601, 3770
Zero-point energy: 423.2 kJ/mol
Entropy at 298.15 K (vibrations below 60 cm^-1 counted as 60): 411.5 J/(mol K)
Rotational constants (GHz): 2.087, 0.738, 0.706

## NNc1nc(C=O)ns1, C3H4N4OS

13
C3H4N4OS
C 0.341 -1.797 -2.454
O -0.648 -1.797 -3.143
C -0.070 0.400 0.327
H -0.323 2.593 2.489
N -0.763 1.338 1.025
N -0.283 1.599 2.317
H -1.757 1.352 0.853
H -0.834 1.115 3.015
C 0.487 -0.992 -1.214
S 1.510 -0.134 0.787
N -0.498 -0.158 -0.773
H 1.229 -2.404 -2.688
N 1.610 -1.116 -0.541

Vibrational wavenumbers, cm⁻¹: 89, 126, 146, 211, 229, 290, 335, 453, 484, 522, 609, 654, 681, 685, 800, 834, 933, 997, 1012, 1157, 1310, 1342, 1379, 1396, 1439, 1494, 1599, 1701, 1771, 2985, 3493, 3573, 3600
Zero-point energy: 229.3 kJ/mol
Entropy at 298.15 K (vibrations below 60 cm^-1 counted as 60): 379.2 J/(mol K)
Rotational constants (GHz): 3.443, 0.908, 0.723